**Reaction enthalpies from bond strengths, calculated (isolated molecules, 298.15 K, bond dissociation enthalpies in kcal/mol, ±0.5 kcal/mol)**

CS(=O)CC(O)CCO + chloromethane (CCl) -> ethanol (CCO) + CS(=O)CC(O)CCl; broken C-C in CS(=O)CC(O)CCO 89.8, C-Cl in chloromethane (CCl) 83.6; formed C-C in ethanol (CCO) 87.0, C-Cl in CS(=O)CC(O)CCl 86.0; ΔH 173.4 - 173.0 = 0.4 kcal/mol